Computed tautomeric equilibria (isolated molecules, 298.15 K, ±0.016 to 0.04 eV)

tautomer A,tautomer B,ΔH (A to B) (eV),ΔG (A to B) (eV),B at equilibrium (%)
CC(=O)NCNS(=O)(=O)CS(C)(=O)=O,C=C(O)NCNS(=O)(=O)CS(C)(=O)=O,1.332,1.348,<1
CC(=O)NCNS(=O)(=O)CS(C)(=O)=O,CC(O)=NCNS(=O)(=O)CS(C)(=O)=O,0.570,0.576,<1
C#CCNC(=O)NCC(N)=O,C#CCNC(=O)NCC(=N)O,0.491,0.501,<1
C#CCNC(=O)NCC(N)=O,C#CCN=C(O)NC=C(N)O,1.488,1.530,<1
C#CCNC(=O)NCC(N)=O,C#CCNC(O)=NCC(=N)O,1.240,1.233,<1
C#CCNC(=O)NCC(N)=O,C#CCNC(O)=NCC(N)=O,0.565,0.582,<1
C#Cc1cccc(NC(C)=O)c1,C#Cc1cccc(N=C(C)O)c1,0.421,0.442,<1
C#Cc1cccc(NC(C)=O)c1,C#Cc1cccc(NC(=C)O)c1,1.046,1.074,<1
c1ccc2c(c1)CCC(CCONc1ncn[nH]1)C2,c1ccc2c(c1)CCC(CCONc1nc[nH]n1)C2,0.105,0.076,5
c1ccc2c(c1)CCC(CCONc1ncn[nH]1)C2,c1ccc2c(c1)CCC(CCON=c1[nH]cn[nH]1)C2,0.329,0.325,<1
c1ccc2c(c1)CCC(CCONc1ncn[nH]1)C2,c1ccc2c(c1)CCC(CCON=c1nc[nH][nH]1)C2,0.793,0.781,<1
c1ccc2c(c1)CCC(CCONc1ncn[nH]1)C2,c1ccc2c(c1)CCC(CCONc1nnc[nH]1)C2,0.347,0.324,<1
C#Cc1cnc(N)cn1,C#Cc1c[nH]c(=N)cn1,0.616,0.616,<1
O=CC(=O)CC(=O)O,O=CC(=O)C=C(O)O,0.159,0.216,<1
O=CC(=O)CC(=O)O,O=CC(O)=CC(=O)O,-0.166,-0.114,99
NC(=O)n1cnnn1,N=C(O)n1cnnn1,0.712,0.733,<1
C=CCCc1cccc(C(C)=O)c1,C=CCCc1cccc(C(=C)O)c1,0.539,0.554,<1